Tautomers, computed (gas phase, 298.15 K, machine-learned potential, ±2 kJ/mol)

tautomer A: tautomer B | ΔH (A to B) (kJ/mol) | ΔG (A to B) (kJ/mol)
CS(=O)(=O)COC(O)C(O)=CO: CS(=O)(=O)COC(=O)C(O)CO | -88.5 | -84.6
CS(=O)(=O)COC(O)C(=O)CO: CS(=O)(=O)COC(=O)C(O)CO | -57.1 | -52.2
CS(=O)(=O)COC(O)C(O)C=O: CS(=O)(=O)COC(=O)C(O)CO | -59.8 | -57.3
CS(=O)(=O)COC(O)=C(O)CO: CS(=O)(=O)COC(=O)C(O)CO | -108.4 | -106.0
CS(=O)(=O)COC(O)C(=O)Cc1ccccc1: CS(=O)(=O)COC(=O)C(O)Cc1ccccc1 | -47.9 | -45.1
CS(=O)(=O)COC(O)C(O)=Cc1ccccc1: CS(=O)(=O)COC(=O)C(O)Cc1ccccc1 | -74.2 | -74.5
CS(=O)(=O)COC(O)=C(O)Cc1ccccc1: CS(=O)(=O)COC(=O)C(O)Cc1ccccc1 | -100.9 | -99.1
CS(=O)(=O)COC(O)=C(O)F: CS(=O)(=O)COC(=O)C(O)F | -125.0 | -126.9
CS(=O)(=O)COC(O)C(=O)F: CS(=O)(=O)COC(=O)C(O)F | -13.5 | -14.1
CS(=O)(=O)COC(O)C(=O)O: CS(=O)(=O)COC(=O)C(O)O | 10.6 | 9.7
CS(=O)(=O)COC(O)=C(O)O: CS(=O)(=O)COC(=O)C(O)O | -96.5 | -96.2
CS(=O)(=O)COC(O)C(O)=S: CS(=O)(=O)COC(=O)C(O)S | -53.0 | -53.1
CS(=O)(=O)COC(O)=C(O)S: CS(=O)(=O)COC(=O)C(O)S | -96.6 | -96.6
CS(=O)(=O)COC(O)C(=O)S: CS(=O)(=O)COC(=O)C(O)S | -26.7 | -31.7
CSC(=O)C(O)OCC#N: CSC(O)C(=O)OCC#N | -17.8 | -17.0
CSC(O)=C(O)OCC#N: CSC(O)C(=O)OCC#N | -102.5 | -100.4